A relaxed molecule: calculated positions (Å); atoms in the order of the SMILES, hydrogens last

CC(=O)C(=O)CCC(=O)c1cccs1:

Bonds of each atom but hydrogen, with their lengths:
C1: C2 1.49, H15 1.09, H16 1.09, H17 1.08
C2: C1 1.49, O3 1.20, C4 1.54
O3: C2 1.20
C4: C2 1.54, O5 1.21, C6 1.51
O5: C4 1.21
C6: C4 1.51, C7 1.52, H18 1.09, H19 1.09
C7: C6 1.52, C8 1.51, H20 1.09, H21 1.09
C8: C7 1.51, O9 1.22, C10 1.47
O9: C8 1.22
C10: C8 1.47, C11 1.37, S14 1.71
C11: C10 1.37, C12 1.41, H22 1.08
C12: C11 1.41, C13 1.37, H23 1.08
C13: C12 1.37, S14 1.71, H24 1.08
S14: C10 1.71, C13 1.71

Double bonds: C2=O3, C4=O5, C8=O9
Aromatic bonds: C10:C11, C10:S14, C11:C12, C12:C13, C13:S14

24
CC(=O)C(=O)CCC(=O)c1cccs1
C -1.08 -2.79 2.63
C -1.92 -1.84 1.84
O -2.95 -2.13 1.29
C -1.41 -0.39 1.77
O -0.65 0.02 2.62
C -1.93 0.48 0.65
C -0.77 1.17 -0.04
C 0.19 0.14 -0.59
O 0.08 -1.04 -0.31
C 1.28 0.61 -1.46
C 1.57 1.89 -1.86
C 2.71 1.95 -2.69
C 3.26 0.71 -2.90
S 2.40 -0.52 -2.09
H -0.10 -2.87 2.15
H -0.91 -2.40 3.63
H -1.56 -3.76 2.66
H -2.60 1.22 1.09
H -2.51 -0.13 -0.04
H -0.22 1.79 0.67
H -1.12 1.82 -0.84
H 0.99 2.75 -1.57
H 3.11 2.86 -3.11
H 4.13 0.47 -3.49